A distorted molecule, calculated positions (Å) and forces (eV/Å, ±0.009). Atoms in the order of the SMILES, hydrogens last

## CS[C@H](O)[C@@H](O)CCF

Energy above the relaxed shape: 4.387 eV

20
positions, forces
C -1.729 0.254 -3.033 2.151 5.762 -2.311
S -0.276 -0.446 -2.387 0.796 0.304 2.184
C -0.692 0.036 -0.439 1.143 4.170 -5.192
O -1.000 1.405 -0.351 1.808 1.342 -0.306
C 0.496 -0.227 0.242 5.064 -3.609 3.897
O 1.623 0.646 -0.043 -6.846 4.990 13.761
C 0.216 -0.157 1.749 0.913 1.631 3.085
C 1.352 -0.606 2.849 2.738 0.803 -14.314
F 1.627 -1.893 2.503 -0.015 -1.746 0.597
H -1.588 0.306 -4.124 -0.276 -0.642 0.241
H -1.876 1.475 -2.868 0.271 -3.273 0.398
H -2.491 -0.328 -2.762 -3.439 -1.682 0.831
H -1.493 -0.559 -0.307 -2.646 -1.662 1.031
H -0.115 1.995 -0.423 -2.724 -2.552 0.212
H 0.878 -1.327 0.053 -0.856 1.911 0.155
H 1.884 0.364 -0.736 5.794 -5.253 -14.245
H -0.540 -0.847 2.028 -1.233 -0.549 -0.263
H -0.145 0.885 2.066 0.457 -1.360 -0.662
H 1.148 -0.490 3.726 -2.614 1.178 9.816
H 2.264 -0.087 2.476 -0.486 0.238 1.087